# Computed reaction enthalpies from bond strengths (isolated molecules, 298.15 K, bond dissociation enthalpies in kcal/mol, from a machine-learned potential, ±0.5 kcal/mol)

O=CCOC(=O)CCl + N -> NC(Cl)C(=O)OCC=O + [H][H]; broken C-H in O=CCOC(=O)CCl 91.4, N-H in N 107.2; formed C-N in NC(Cl)C(=O)OCC=O 83.4, H-H in [H][H] 104.1; ΔH 198.6 - 187.5 = 11.1 kcal/mol

CP(C)c1ccsn1 + N -> Nc1ccsn1 + CPC; broken C-P in CP(C)c1ccsn1 84.8, N-H in N 107.2; formed C-N in Nc1ccsn1 105.8, P-H in CPC 80.1; ΔH 192.0 - 185.9 = 6.1 kcal/mol

CS(=O)(=O)CC(=O)OO + F -> CS(=O)(=O)CC(=O)F + OO; broken C-O in CS(=O)(=O)CC(=O)OO 82.3, F-H in F 136.3; formed C-F in CS(=O)(=O)CC(=O)F 120.0, O-H in OO 86.9; ΔH 218.6 - 206.9 = 11.7 kcal/mol